Calculated conformers (gas phase, atoms numbered as in the SMILES, hydrogens last, ±0.1 kcal/mol)

N#C/C=C/C=C/C=C\S:

conformer,shape,relative energy (kcal/mol)
1,C3-C4-C5-C6 -180°; C5-C6-C7-C8 -180°; C7-C8-S9-H16 -179°,0.00
2,C3-C4-C5-C6 179°; C5-C6-C7-C8 179°; C7-C8-S9-H16 -1°,0.69
3,C3-C4-C5-C6 24°; C5-C6-C7-C8 -178°; C7-C8-S9-H16 -177°,3.23
4,C3-C4-C5-C6 -178°; C5-C6-C7-C8 37°; C7-C8-S9-H16 10°,3.55
5,C3-C4-C5-C6 26°; C5-C6-C7-C8 -177°; C7-C8-S9-H16 5°,4.00

N#C/C=C/C=C\C=C/S:

conformer,shape,relative energy (kcal/mol)
1,C3-C4-C5-C6 -180°; C5-C6-C7-C8 -180°; C7-C8-S9-H16 -179°,0.00
2,C3-C4-C5-C6 -180°; C5-C6-C7-C8 -174°; C7-C8-S9-H16 9°,0.81
3,C3-C4-C5-C6 -178°; C5-C6-C7-C8 56°; C7-C8-S9-H16 4°,2.55
4,C3-C4-C5-C6 -175°; C5-C6-C7-C8 54°; C7-C8-S9-H16 168°,2.94
5,C3-C4-C5-C6 35°; C5-C6-C7-C8 -169°; C7-C8-S9-H16 -166°,3.14

N#C/C=C/C=C/C=C/[N+](=O)[O-]:

conformer,shape,relative energy (kcal/mol)
1,C3-C4-C5-C6 -179°; C5-C6-C7-C8 -180°; C7-C8-N9-O10 0°,0.00
2,C3-C4-C5-C6 -180°; C5-C6-C7-C8 28°; C7-C8-N9-O10 179°,3.20
3,C3-C4-C5-C6 30°; C5-C6-C7-C8 30°; C7-C8-N9-O10 179°,6.41

N#C/C=C/C=C/C=C\[N+](=O)[O-]:

conformer,shape,relative energy (kcal/mol)
1,C3-C4-C5-C6 -180°; C5-C6-C7-C8 -179°; C7-C8-N9-O10 -4°,0.00
2,C3-C4-C5-C6 -18°; C5-C6-C7-C8 -180°; C7-C8-N9-O10 -177°,3.01
3,C3-C4-C5-C6 -179°; C5-C6-C7-C8 -33°; C7-C8-N9-O10 149°,5.82

N#C/C=C/C=C\C=C/[N+](=O)[O-]:

conformer,shape,relative energy (kcal/mol)
1,C3-C4-C5-C6 179°; C5-C6-C7-C8 -179°; C7-C8-N9-O10 178°,0.00
2,C3-C4-C5-C6 40°; C5-C6-C7-C8 -168°; C7-C8-N9-O10 -173°,2.90
3,C3-C4-C5-C6 -176°; C5-C6-C7-C8 53°; C7-C8-N9-O10 30°,4.75

N#C/C=C/C=C\C=C/c1ccc(F)cc1:

conformer,shape,relative energy (kcal/mol)
1,C3-C4-C5-C6 179°; C5-C6-C7-C8 173°; C7-C8-C9-C10 142°,0.00
2,C3-C4-C5-C6 -169°; C5-C6-C7-C8 49°; C7-C8-C9-C10 42°,2.43
3,C3-C4-C5-C6 -167°; C5-C6-C7-C8 49°; C7-C8-C9-C10 -136°,2.44